Bonds broken and formed (computed, isolated molecules, 298.15 K, bond dissociation enthalpies in kcal/mol, ±0.5 kcal/mol):

NC(=O)C1CCC(S)C1 + methane, C → acetamide, CC(N)=O + mercaptocyclopentane, SC1CCCC1; broken C-C in NC(=O)C1CCC(S)C1 84.8, C-H in methane, C 104.7; formed C-C in acetamide, CC(N)=O 87.7, C-H in mercaptocyclopentane, SC1CCCC1 96.3; ΔH 189.5 - 184.0 = 5.5 kcal/mol

N#CCC(=O)C=[N+]=[N-] + chlorine, ClCl → N#CCC(=O)Cl + [N-]=[N+]=CCl; broken C-C in N#CCC(=O)C=[N+]=[N-] 92.3, Cl-Cl in chlorine, ClCl 57.8; formed C-Cl in N#CCC(=O)Cl 83.1, C-Cl in [N-]=[N+]=CCl 73.4; ΔH 150.1 - 156.5 = -6.4 kcal/mol